Proton affinities, computed (isolated molecules, 298.15 K, ±0.6 kcal/mol)

**COC(=O)c1ccccc1N(C)C**

ion formed,atom,proton affinity (kcal/mol)
COC(=O)c1ccccc1[NH+](C)C,N,239.0

**COC(=O)c1ccccc1OC(C)=O**

ion formed,atom,proton affinity (kcal/mol)
COC(=[OH+])c1ccccc1OC(C)=O,O,211.0
COC(=O)c1ccccc1OC(C)=[OH+],O,206.0